Tautomers, calculated (isolated molecules, 298.15 K, from a machine-learned potential, ±2 kJ/mol)

tautomer A: tautomer B | ΔH (A to B) (kJ/mol) | ΔG (A to B) (kJ/mol)
NCC=C(O)c1cccc(CO)c1: NCCC(=O)c1cccc(CO)c1 | -30.5 | -32.0
NCC=C(O)c1cccc(F)c1: NCCC(=O)c1cccc(F)c1 | -29.8 | -31.4
NCC=C(O)C1=CC=CC(=S)C1: NCCC(=O)c1cccc(S)c1 | -121.0 | -123.0
NCCC(=O)C1=CC=CC(=S)C1: NCCC(=O)c1cccc(S)c1 | -104.0 | -103.4
NCC=C(O)c1cccc(S)c1: NCCC(=O)c1cccc(S)c1 | -30.6 | -31.6